## Electron affinities of radicals (computed, isolated molecules, 298.15 K, ±2 kJ/mol)

radical	anion	electron affinity (kJ/mol)
[CH2]C(=O)OC=C=CCc1cccs1	[CH2-]C(=O)OC=C=CCc1cccs1	214
[CH2]C(=O)OCC=C=CC(=O)O	[CH2-]C(=O)OCC=C=CC(=O)O	269
CC(=O)OCC=C=CC([O])=O	CC(=O)OCC=C=CC(=O)[O-]	354